## Geometry and vibrations (computed, gas phase, Å, at the energy minimum)

### CC(C)(C)N1[C@@](F)(C#N)C[C@@]1(C)[C@@H](O)C1CCCCC1, C16H27FN2O

Harmonic vibrations (cm^-1): 24, 48, 56, 57, 104, 121, 133, 151, 188, 191, 213, 219, 231, 235, 245, 267, 273, 288, 291, 304, 308, 318, 336, 359, 364, 393, 402, 415, 438, 438, 469, 487, 505, 534, 581, 601, 661, 684, 715, 784, 796, 804, 835, 856, 864, 884, 912, 918, 929, 937, 948, 957, 961, 982, 1010, 1016, 1048, 1055, 1060, 1070, 1077, 1097, 1111, 1119, 1139, 1148, 1174, 1182, 1197, 1216, 1241, 1246, 1260, 1262, 1269, 1292, 1301, 1304, 1316, 1325, 1336, 1340, 1363, 1375, 1388, 1389, 1395, 1402, 1402, 1408, 1421, 1431, 1436, 1481, 1484, 1486, 1490, 1492, 1494, 1495, 1500, 1503, 1505, 1512, 1514, 1516, 1528, 2287, 2971, 2985, 3014, 3018, 3022, 3033, 3038, 3039, 3042, 3047, 3048, 3064, 3074, 3077, 3082, 3114, 3116, 3118, 3120, 3123, 3123, 3126, 3131, 3132, 3152, 3198, 3845
Zero-point energy: 1087 kJ/mol
Entropy at 298.15 K (vibrations below 60 cm^-1 counted as 60): 614.7 J/(mol K)
Rotational constants (GHz): 0.490, 0.262, 0.245

47
C16H27FN2O
H 0.219 -5.074 -0.488
H 1.066 1.972 2.682
H -0.052 -3.870 1.685
C -1.118 1.352 -1.919
H 3.365 -0.516 0.015
C 0.013 -3.315 0.748
H -1.914 3.743 0.434
C 0.662 1.154 2.092
C 1.550 0.185 -0.165
H 1.029 3.475 0.752
H -2.383 3.687 -1.269
H 0.981 0.202 2.496
C -0.844 1.320 1.868
H 1.741 -4.388 0.055
H -3.650 1.600 -1.028
H -3.343 1.640 0.704
H 1.632 -1.438 -2.285
C -1.634 3.363 -0.545
C -1.756 0.303 2.432
H -2.950 0.186 -0.224
H -0.681 3.802 -0.832
H 1.412 -3.912 -2.355
C -1.570 1.830 -0.543
C -2.962 1.275 -0.249
H 2.545 2.597 0.482
H 1.734 0.533 -1.191
H -0.133 -3.152 -2.008
H 2.587 -2.211 -1.025
H -0.167 -0.960 -0.668
O 2.802 0.080 0.513
H 1.681 -2.130 1.439
C 0.693 -1.970 0.999
H -1.015 -3.135 0.420
N -2.406 -0.551 2.862
C 0.741 -4.134 -0.309
C 0.839 -1.167 -0.294
C 0.867 -3.341 -1.603
H 1.430 2.860 -0.860
C 1.561 -2.007 -1.354
H 0.098 -1.424 1.728
C 1.493 2.653 0.209
C 0.826 1.331 0.561
H -0.094 1.661 -2.131
N -0.654 1.285 0.469
F -1.301 2.546 2.384
H -1.761 1.791 -2.680
H -1.179 0.268 -2.004

### CC(C)(C)N1[C@@](F)(C#N)C[C@]1(C)[C@@H](O)C1CCCCC1, C16H27FN2O

Harmonic vibrations (cm^-1): 47, 53, 58, 70, 103, 110, 135, 148, 163, 168, 212, 233, 239, 247, 254, 267, 275, 283, 288, 302, 312, 328, 343, 348, 365, 387, 402, 419, 435, 443, 458, 494, 515, 537, 566, 596, 651, 661, 730, 771, 801, 809, 836, 855, 865, 891, 912, 930, 931, 942, 948, 959, 962, 981, 995, 1023, 1050, 1055, 1056, 1073, 1088, 1094, 1111, 1126, 1147, 1152, 1177, 1185, 1200, 1212, 1246, 1258, 1262, 1269, 1274, 1296, 1301, 1304, 1314, 1331, 1334, 1353, 1364, 1375, 1389, 1391, 1392, 1402, 1404, 1407, 1413, 1430, 1432, 1468, 1482, 1487, 1488, 1491, 1492, 1494, 1498, 1501, 1506, 1509, 1512, 1514, 1527, 2284, 2980, 3003, 3014, 3019, 3020, 3024, 3033, 3036, 3039, 3041, 3044, 3055, 3075, 3077, 3080, 3085, 3101, 3112, 3117, 3120, 3122, 3123, 3126, 3129, 3142, 3183, 3853
Zero-point energy: 1087 kJ/mol
Entropy at 298.15 K (vibrations below 60 cm^-1 counted as 60): 616.1 J/(mol K)
Rotational constants (GHz): 0.656, 0.207, 0.187

47
C16H27FN2O
C 1.481 3.757 1.636
C 0.667 -0.705 1.815
N 4.596 1.964 1.329
H -2.095 -1.120 -2.326
H -1.186 1.628 2.148
H 1.001 -2.416 -0.608
C 0.451 2.714 1.210
H 0.335 -1.978 -2.171
H -0.940 3.262 2.753
O -0.217 0.587 -1.573
H -1.041 0.699 -2.049
H -1.574 -3.490 -3.159
H -0.605 -4.262 -0.375
H 1.499 -0.443 2.466
C -0.413 3.304 0.089
C -0.960 -1.496 -0.529
H -1.305 0.482 0.181
H -3.014 -0.896 -0.838
H 0.307 -4.435 -1.863
H -0.859 4.240 0.428
C 3.616 1.782 0.744
H 2.019 -0.255 -1.278
H -3.036 -3.353 -0.487
H -1.218 2.627 -0.191
H -0.262 -0.514 2.353
H 0.719 -1.771 1.599
C -0.492 -0.049 -0.333
C 2.359 1.438 0.037
C 0.759 0.115 0.536
C -1.754 -3.846 -2.140
C -2.267 -1.530 -1.325
C 2.107 -0.051 -0.217
H -2.126 -4.868 -2.222
H 0.176 1.972 3.226
H 0.962 4.649 1.983
C -2.794 -2.953 -1.476
H 2.121 4.047 0.803
C 0.081 -2.397 -1.193
H -3.720 -2.951 -2.052
C -0.426 2.365 2.408
H 0.190 3.497 -0.795
H 2.815 -0.721 0.263
H -1.184 -1.901 0.463
F 2.389 2.193 -1.140
C -0.443 -3.820 -1.363
H 2.109 3.381 2.443
N 1.174 1.515 0.787

### CC(C)(C)N1[C@@](F)(C#N)C[C@]1(C)[C@H](O)C1CCCCC1, C16H27FN2O

Harmonic vibrations (cm^-1): 23, 37, 47, 69, 104, 113, 120, 148, 162, 194, 210, 219, 228, 233, 253, 255, 271, 284, 289, 292, 304, 319, 323, 360, 363, 393, 406, 412, 434, 439, 452, 492, 507, 535, 550, 615, 648, 674, 698, 786, 797, 804, 835, 858, 865, 890, 912, 925, 929, 940, 948, 959, 962, 978, 1014, 1020, 1047, 1054, 1062, 1069, 1079, 1098, 1114, 1125, 1132, 1157, 1165, 1188, 1192, 1210, 1235, 1245, 1261, 1269, 1278, 1294, 1295, 1304, 1314, 1330, 1342, 1348, 1372, 1379, 1389, 1392, 1400, 1402, 1406, 1409, 1411, 1426, 1434, 1483, 1487, 1488, 1491, 1492, 1493, 1493, 1498, 1501, 1506, 1511, 1514, 1516, 1526, 2282, 2990, 3011, 3012, 3016, 3022, 3033, 3039, 3040, 3043, 3046, 3052, 3061, 3071, 3074, 3079, 3107, 3110, 3115, 3118, 3119, 3122, 3123, 3126, 3130, 3139, 3199, 3859
Zero-point energy: 1087 kJ/mol
Entropy at 298.15 K (vibrations below 60 cm^-1 counted as 60): 617.9 J/(mol K)
Rotational constants (GHz): 0.531, 0.242, 0.239

47
C16H27FN2O
H 0.859 1.075 2.935
H 1.585 2.318 -3.780
H 2.163 -0.475 -0.249
C 0.781 1.990 -1.806
H -0.813 3.092 1.320
C 0.903 1.629 -3.281
H 0.665 -2.687 3.136
H -2.535 -0.156 2.336
H -2.638 0.196 0.594
H -2.227 0.361 -1.283
H 1.549 -1.174 3.375
C -0.461 1.638 -3.958
H 1.765 1.952 -1.331
C -2.009 -0.188 1.386
C -0.205 1.461 0.421
C 2.293 -0.731 0.801
H 0.420 3.019 -1.710
C -1.549 1.071 -1.752
H 1.340 0.629 -3.371
H 0.422 -3.632 0.748
H -0.769 1.743 3.097
H -1.056 -0.322 -3.313
H -0.369 1.347 -5.006
H 2.394 -2.610 2.803
H -2.405 0.731 -3.698
H 2.318 0.190 1.385
C -1.389 -1.555 1.070
H -0.863 2.655 -3.942
H 2.149 -3.415 0.485
N -0.101 -0.992 1.100
C -0.203 0.843 2.852
F -1.753 -2.066 -0.182
C -1.699 -2.643 2.024
H 0.210 0.044 -1.114
H 0.810 1.797 0.667
H 0.983 -2.671 -0.625
C 1.188 -1.666 1.283
H -0.451 0.085 3.594
C -1.420 0.706 -3.229
N -1.933 -3.446 2.823
O -1.104 2.560 0.578
C -0.183 1.063 -1.059
C 1.458 -2.054 2.742
H -1.991 2.064 -1.654
H 3.258 -1.223 0.920
C -0.566 0.368 1.451
C 1.180 -2.923 0.416

### COc1nnc(NC(=O)c2c(C)nnn2/C=N/O)nc1S(N)(=O)=O, C9H11N9O5S

Harmonic vibrations (cm^-1): 19, 24, 38, 47, 57, 67, 79, 88, 96, 110, 124, 139, 153, 170, 180, 208, 218, 251, 273, 284, 299, 310, 359, 362, 376, 387, 409, 417, 430, 446, 465, 487, 494, 529, 557, 561, 605, 621, 647, 674, 682, 697, 701, 719, 728, 776, 809, 858, 903, 921, 935, 977, 1018, 1027, 1045, 1069, 1070, 1104, 1137, 1160, 1169, 1183, 1200, 1210, 1213, 1276, 1287, 1288, 1346, 1378, 1418, 1426, 1427, 1433, 1463, 1484, 1490, 1497, 1498, 1505, 1515, 1527, 1566, 1592, 1613, 1622, 1712, 1748, 3058, 3065, 3129, 3148, 3151, 3189, 3196, 3519, 3592, 3658, 3831
Zero-point energy: 640 kJ/mol
Entropy at 298.15 K (vibrations below 60 cm^-1 counted as 60): 672.6 J/(mol K)
Rotational constants (GHz): 0.340, 0.202, 0.167

35
C9H11N9O5S
C -0.080 -0.114 1.611
N -2.509 -0.578 0.552
C -0.704 -1.013 -2.492
N 2.801 0.001 -2.177
C 2.202 -2.243 -3.096
C 1.851 -0.909 -2.545
N 2.620 -0.175 1.222
N -1.194 1.812 -1.535
C 0.064 1.938 -1.419
C 0.617 -0.359 -2.300
H 2.711 -1.163 1.047
H 2.684 0.418 0.405
O -1.165 0.607 3.572
O 1.571 1.654 2.455
O -1.024 -1.426 -3.585
H 2.604 -2.139 -4.102
H -2.446 -1.529 -1.641
O 1.666 -0.649 3.427
N 0.887 0.885 -1.818
H -2.093 1.205 5.247
C -1.376 -0.770 -0.096
S 1.531 0.238 2.325
H 0.584 2.800 -1.021
C -1.270 0.126 2.343
N -2.446 -0.140 1.816
N 2.223 1.080 -1.749
C -2.393 0.809 4.284
H -2.921 -0.134 4.398
H -3.025 1.515 3.752
H -2.766 2.735 -1.192
H 2.959 -2.720 -2.478
H 1.323 -2.881 -3.149
N -1.512 -1.230 -1.399
O -1.839 2.947 -1.060
N -0.136 -0.594 0.399

### COc1nnc(NC(=O)c2c(C)nnn2/C=N\O)nc1S(N)(=O)=O, C9H11N9O5S

Harmonic vibrations (cm^-1): 12, 20, 42, 48, 62, 72, 82, 89, 99, 128, 130, 140, 147, 174, 187, 206, 226, 258, 270, 284, 302, 304, 349, 362, 366, 409, 424, 426, 462, 476, 489, 502, 554, 559, 564, 574, 610, 621, 645, 671, 690, 696, 700, 727, 753, 776, 809, 858, 874, 897, 922, 965, 978, 1020, 1044, 1070, 1072, 1095, 1131, 1158, 1161, 1183, 1194, 1208, 1212, 1275, 1286, 1340, 1347, 1378, 1405, 1420, 1428, 1432, 1433, 1486, 1491, 1497, 1498, 1505, 1509, 1517, 1568, 1594, 1612, 1621, 1715, 1751, 3058, 3065, 3128, 3148, 3155, 3190, 3232, 3513, 3595, 3656, 3830
Zero-point energy: 641 kJ/mol
Entropy at 298.15 K (vibrations below 60 cm^-1 counted as 60): 666.7 J/(mol K)
Rotational constants (GHz): 0.358, 0.197, 0.161

35
C9H11N9O5S
C -2.282 -1.242 -1.030
N 0.672 -2.398 1.505
H 1.406 -2.656 0.864
C -1.071 -1.315 -0.297
O -0.090 3.495 0.508
C -0.405 0.523 -1.396
O -3.219 -2.146 -0.790
H 4.559 -0.472 0.138
H -0.941 0.979 2.318
N -0.120 -0.444 -0.503
N -2.460 -0.303 -1.936
N 2.741 0.234 2.104
C 2.983 0.755 0.867
N -0.943 2.691 1.250
C -0.371 1.639 1.681
C 1.841 1.390 0.443
H -4.905 -1.092 -1.396
S -0.824 -2.577 0.958
N 0.961 1.245 1.473
C -4.417 -2.048 -1.571
H 4.243 0.983 -0.832
H 0.855 -1.578 2.069
C 4.287 0.581 0.177
C 1.606 1.964 -0.904
H -5.037 -2.868 -1.230
N -1.509 0.620 -2.114
H 0.359 2.054 -2.478
O -0.898 -3.824 0.283
N 0.539 1.508 -1.649
N 1.532 0.523 2.467
H 5.069 1.109 0.719
O 2.377 2.770 -1.375
O -1.710 -2.205 2.009
H -4.187 -2.147 -2.628
H -0.642 4.252 0.295

### C=C[C@@H]1CN[C@H]1C(=O)OCOc1cnc(Br)cn1, C11H12BrN3O3

Harmonic vibrations (cm^-1): 14, 19, 36, 59, 62, 71, 105, 113, 146, 167, 222, 238, 285, 304, 325, 340, 367, 380, 413, 433, 493, 537, 610, 640, 652, 666, 711, 718, 772, 778, 848, 856, 886, 918, 938, 943, 945, 980, 997, 1024, 1027, 1032, 1036, 1055, 1076, 1120, 1137, 1164, 1175, 1193, 1202, 1208, 1214, 1253, 1292, 1308, 1317, 1321, 1325, 1353, 1361, 1370, 1420, 1454, 1468, 1479, 1502, 1521, 1585, 1611, 1693, 1805, 3041, 3075, 3095, 3106, 3124, 3143, 3152, 3198, 3203, 3209, 3239, 3527
Zero-point energy: 599 kJ/mol
Entropy at 298.15 K (vibrations below 60 cm^-1 counted as 60): 567.0 J/(mol K)
Rotational constants (GHz): 0.667, 0.111, 0.102

30
C11H12BrN3O3
H -2.468 3.537 1.793
C 0.472 -3.182 1.742
H 1.424 -3.165 2.261
C -0.062 4.177 -1.009
C -1.105 4.916 0.848
O -0.493 2.021 -1.821
C -0.633 -3.556 2.384
N -1.588 2.722 0.102
H -2.129 0.877 -1.310
H -0.487 -2.835 -0.131
H -1.592 -3.579 1.883
O 1.075 -0.650 -2.200
C 1.261 -1.431 0.073
C -1.778 3.712 0.981
N 2.466 -2.184 -0.280
N -0.252 5.156 -0.138
H -1.027 0.280 -2.620
H 1.386 -3.569 -1.546
H 1.349 -0.773 0.938
C -0.740 2.958 -0.877
H 2.101 -4.314 -0.090
Br -1.393 6.285 2.111
C 1.660 -3.408 -0.502
O -0.446 0.010 -0.662
C 0.660 -0.659 -1.072
H 2.923 -1.831 -1.112
H 0.628 4.339 -1.824
C 0.505 -2.774 0.311
H -0.607 -3.848 3.424
C -1.108 0.768 -1.656